Electron affinities of radicals (computed, isolated molecules, 298.15 K, from a machine-learned potential, ±0.4 kcal/mol):

| radical | anion | electron affinity (kcal/mol) |
| --- | --- | --- |
| Cc1csc([O])n1 | Cc1csc([O-])n1 | 59.0 |